Geometry, calculated (isolated molecules, Å, at the energy minimum):

33
C15H16O2
H 2.704 1.213 0.254
C -0.846 1.231 2.549
C -0.853 -2.001 -0.273
H -1.840 -2.872 -1.930
H 1.659 -2.243 1.287
H -1.133 0.674 -3.324
O 0.011 -2.855 -0.312
H -2.912 1.465 1.999
H -2.251 -1.153 -1.686
C -1.956 -0.120 0.917
C -0.580 1.096 -2.505
H -2.855 -0.364 0.371
C 1.121 1.130 -1.121
C -2.048 -2.103 -1.194
C 0.324 0.520 2.314
C 2.409 0.598 -0.598
C 2.362 -0.884 -0.211
H -1.577 2.881 -1.774
H 1.222 0.781 2.859
C -1.995 0.917 1.838
C -0.790 -0.856 0.687
C 1.733 -1.166 1.159
H 3.172 0.734 -1.367
H -2.936 -2.385 -0.629
H -0.855 2.031 3.277
H 1.836 -1.440 -0.984
O 0.561 0.439 -2.157
H 2.406 -0.783 1.929
C 0.390 -0.518 1.385
C -0.760 2.183 -1.720
C 0.351 2.206 -0.817
H 3.382 -1.271 -0.189
H 0.544 2.916 -0.032

Structure: CC(=O)c1ccccc1CCCc1ccco1